**Bonds broken and formed (computed, isolated molecules, 298.15 K, bond dissociation enthalpies in kcal/mol, machine-learned potential, ±0.5 kcal/mol)**

COS(=O)(=O)OCO + N → NO + COS(=O)(=O)OC; broken O-C in COS(=O)(=O)OCO 102.4, N-H in N 107.2; formed O-N in NO 63.6, C-H in COS(=O)(=O)OC 101.2; ΔH 209.6 - 164.8 = 44.8 kcal/mol